Conformers (computed, isolated molecules, atoms numbered as in the SMILES, hydrogens last, from a machine-learned potential, ±0.004 eV)

**COC(=O)C(CS(C)(=O)=O)(OC)OC**

conformer,shape,relative energy (eV)
1,C1-O2-C3-O4 -7°; O2-C3-C5-C6 -70°; C3-C5-C6-S7 -43°; C5-C6-S7-C8 -53°; C3-C5-O11-C12 -65°,0.000
2,C1-O2-C3-O4 -6°; O2-C3-C5-C6 -136°; C3-C5-C6-S7 69°; C5-C6-S7-C8 -156°; C3-C5-O11-C12 -58°,0.071
3,C1-O2-C3-O4 -8°; O2-C3-C5-C6 -126°; C3-C5-C6-S7 64°; C5-C6-S7-C8 75°; C3-C5-O11-C12 57°,0.135
4,C1-O2-C3-O4 0°; O2-C3-C5-C6 171°; C3-C5-C6-S7 -167°; C5-C6-S7-C8 -43°; C3-C5-O11-C12 55°,0.141
5,C1-O2-C3-O4 -8°; O2-C3-C5-C6 -106°; C3-C5-C6-S7 54°; C5-C6-S7-C8 60°; C3-C5-O11-C12 55°,0.150

**COC(=O)C(C[N+](=O)[O-])(OC)OC**

conformer,shape,relative energy (eV)
1,C1-O2-C3-O4 -4°; O2-C3-C5-C6 -127°; C3-C5-C6-N7 73°; C5-C6-N7-O8 -60°; C3-C5-O10-C11 178°,0.000
2,C1-O2-C3-O4 -4°; O2-C3-C5-C6 -51°; C3-C5-C6-N7 -68°; C5-C6-N7-O8 -115°; C3-C5-O10-C11 55°,0.019
3,C1-O2-C3-O4 3°; O2-C3-C5-C6 50°; C3-C5-C6-N7 65°; C5-C6-N7-O8 -53°; C3-C5-O10-C11 -177°,0.060
4,C1-O2-C3-O4 -2°; O2-C3-C5-C6 175°; C3-C5-C6-N7 -174°; C5-C6-N7-O8 -91°; C3-C5-O10-C11 84°,0.141

**COC(=O)CC(CC#N)(OC)OC**

conformer,shape,relative energy (eV)
1,C1-O2-C3-O4 0°; O2-C3-C5-C6 -118°; C3-C5-C6-C7 -67°; C5-C6-C7-C8 -65°; C5-C6-O10-C11 176°,0.000
2,C1-O2-C3-O4 -1°; O2-C3-C5-C6 -75°; C3-C5-C6-C7 73°; C5-C6-C7-C8 63°; C5-C6-O10-C11 -60°,0.016
3,C1-O2-C3-O4 1°; O2-C3-C5-C6 -139°; C3-C5-C6-C7 -63°; C5-C6-C7-C8 -53°; C5-C6-O10-C11 -179°,0.056
4,C1-O2-C3-O4 -1°; O2-C3-C5-C6 -118°; C3-C5-C6-C7 -66°; C5-C6-C7-C8 -166°; C5-C6-O10-C11 -60°,0.105
5,C1-O2-C3-O4 -6°; O2-C3-C5-C6 -77°; C3-C5-C6-C7 -52°; C5-C6-C7-C8 76°; C5-C6-O10-C11 -176°,0.119

**COC(=O)CC(OC)(OC)C(C)C**

conformer,shape,relative energy (eV)
1,C1-O2-C3-O4 2°; O2-C3-C5-C6 115°; C3-C5-C6-O7 55°; C5-C6-O7-C8 54°; C5-C6-O9-C10 -179°,0.000
2,C1-O2-C3-O4 3°; O2-C3-C5-C6 69°; C3-C5-C6-O7 178°; C5-C6-O7-C8 180°; C5-C6-O9-C10 -56°,0.016
3,C1-O2-C3-O4 -1°; O2-C3-C5-C6 -99°; C3-C5-C6-O7 -58°; C5-C6-O7-C8 -53°; C5-C6-O9-C10 174°,0.078
4,C1-O2-C3-O4 -1°; O2-C3-C5-C6 -93°; C3-C5-C6-O7 -55°; C5-C6-O7-C8 -54°; C5-C6-O9-C10 174°,0.078
5,C1-O2-C3-O4 1°; O2-C3-C5-C6 -164°; C3-C5-C6-O7 64°; C5-C6-O7-C8 -179°; C5-C6-O9-C10 -56°,0.170

**COC(=O)CC(OC)(OC)C(F)F**

conformer,shape,relative energy (eV)
1,C1-O2-C3-O4 3°; O2-C3-C5-C6 100°; C3-C5-C6-O7 97°; C5-C6-O7-C8 -60°; C5-C6-O9-C10 -176°,0.000
2,C1-O2-C3-O4 0°; O2-C3-C5-C6 -129°; C3-C5-C6-O7 178°; C5-C6-O7-C8 -58°; C5-C6-O9-C10 176°,0.005
3,C1-O2-C3-O4 -5°; O2-C3-C5-C6 -64°; C3-C5-C6-O7 58°; C5-C6-O7-C8 57°; C5-C6-O9-C10 177°,0.029
4,C1-O2-C3-O4 0°; O2-C3-C5-C6 143°; C3-C5-C6-O7 -57°; C5-C6-O7-C8 -176°; C5-C6-O9-C10 -71°,0.077
5,C1-O2-C3-O4 -1°; O2-C3-C5-C6 -113°; C3-C5-C6-O7 166°; C5-C6-O7-C8 66°; C5-C6-O9-C10 70°,0.082

**COC(=O)CC(OC)(OC)Oc1ccccc1**

conformer,shape,relative energy (eV)
1,C1-O2-C3-O4 -3°; O2-C3-C5-C6 -88°; C3-C5-C6-O7 63°; C5-C6-O7-C8 61°; C5-C6-O9-C10 -58°,0.000
2,C1-O2-C3-O4 -2°; O2-C3-C5-C6 -97°; C3-C5-C6-O7 66°; C5-C6-O7-C8 -179°; C5-C6-O9-C10 -58°,0.001
3,C1-O2-C3-O4 -3°; O2-C3-C5-C6 -92°; C3-C5-C6-O7 69°; C5-C6-O7-C8 -179°; C5-C6-O9-C10 -60°,0.002
4,C1-O2-C3-O4 2°; O2-C3-C5-C6 90°; C3-C5-C6-O7 63°; C5-C6-O7-C8 -179°; C5-C6-O9-C10 -64°,0.031
5,C1-O2-C3-O4 -3°; O2-C3-C5-C6 -82°; C3-C5-C6-O7 -40°; C5-C6-O7-C8 -68°; C5-C6-O9-C10 -62°,0.075